Vibrations, calculated (isolated molecules, harmonic)

CSCSCF, C3H7FS2:

Vibrational wavenumbers, cm⁻¹: 56, 78, 138, 168, 197, 284, 344, 406, 671, 724, 763, 773, 816, 956, 980, 1001, 1022, 1181, 1232, 1273, 1352, 1358, 1439, 1474, 1482, 1494, 3045, 3068, 3070, 3133, 3136, 3144, 3152
Zero-point energy: 62.1 kcal/mol
Entropy at 298.15 K (vibrations below 60 cm^-1 counted as 60): 377.4 J/(mol K)
Rotational constants (GHz): 4.133, 1.276, 1.136

CSCSCN(C)C, C5H13NS2:

Vibrational wavenumbers, cm⁻¹: 37, 60, 72, 136, 161, 178, 241, 258, 268, 312, 336, 388, 397, 459, 673, 726, 763, 776, 813, 864, 948, 979, 997, 1056, 1071, 1124, 1166, 1190, 1205, 1232, 1298, 1309, 1348, 1354, 1426, 1440, 1459, 1473, 1484, 1494, 1495, 1505, 1510, 1519, 2943, 2947, 2958, 3043, 3064, 3078, 3086, 3089, 3127, 3131, 3135, 3135, 3150
Zero-point energy: 112.8 kcal/mol
Entropy at 298.15 K (vibrations below 60 cm^-1 counted as 60): 436.7 J/(mol K)
Rotational constants (GHz): 2.545, 0.769, 0.668

CSCSCOC(C)=O, C5H10O2S2:

Vibrational wavenumbers, cm⁻¹: 28, 48, 63, 90, 100, 146, 170, 173, 278, 316, 342, 355, 467, 605, 653, 668, 718, 750, 771, 808, 855, 961, 978, 994, 1009, 1055, 1073, 1190, 1240, 1271, 1293, 1354, 1363, 1411, 1428, 1465, 1473, 1481, 1488, 1494, 1797, 3043, 3067, 3069, 3083, 3132, 3144, 3149, 3162, 3166, 3182
Zero-point energy: 93.5 kcal/mol
Entropy at 298.15 K (vibrations below 60 cm^-1 counted as 60): 454.7 J/(mol K)
Rotational constants (GHz): 2.403, 0.620, 0.549

CSCSCOc1ccccc1, C9H12OS2:

Vibrational wavenumbers, cm⁻¹: 24, 36, 57, 68, 121, 140, 170, 223, 263, 306, 329, 382, 419, 490, 518, 571, 623, 671, 701, 718, 735, 763, 768, 792, 819, 830, 899, 965, 977, 979, 997, 1001, 1015, 1043, 1067, 1106, 1170, 1181, 1196, 1229, 1247, 1291, 1328, 1352, 1356, 1362, 1434, 1474, 1485, 1493, 1495, 1533, 1639, 1652, 3044, 3061, 3067, 3133, 3134, 3136, 3152, 3185, 3192, 3206, 3213, 3224
Zero-point energy: 120.4 kcal/mol
Entropy at 298.15 K (vibrations below 60 cm^-1 counted as 60): 474.8 J/(mol K)
Rotational constants (GHz): 2.138, 0.306, 0.287

CSCSC[Si](C)(C)C, C6H16S2Si:

Vibrational wavenumbers, cm⁻¹: 14, 33, 64, 92, 122, 141, 154, 158, 160, 165, 185, 189, 222, 237, 260, 295, 348, 601, 657, 672, 678, 681, 707, 714, 727, 766, 770, 797, 813, 833, 867, 873, 883, 978, 991, 1089, 1138, 1189, 1226, 1289, 1290, 1297, 1352, 1429, 1441, 1456, 1459, 1460, 1469, 1470, 1471, 1477, 1494, 3015, 3027, 3027, 3028, 3043, 3052, 3073, 3108, 3110, 3111, 3113, 3114, 3115, 3118, 3133, 3150
Zero-point energy: 129.6 kcal/mol
Entropy at 298.15 K (vibrations below 60 cm^-1 counted as 60): 515.0 J/(mol K)
Rotational constants (GHz): 1.725, 0.454, 0.437

CSCSCc1ccc(C)cc1, C10H14S2:

Vibrational wavenumbers, cm⁻¹: 26, 33, 46, 52, 86, 124, 148, 166, 212, 287, 302, 330, 358, 378, 414, 467, 537, 649, 668, 695, 726, 744, 763, 772, 808, 834, 846, 855, 903, 966, 979, 985, 995, 1009, 1041, 1065, 1127, 1161, 1192, 1202, 1228, 1234, 1244, 1277, 1328, 1348, 1353, 1418, 1430, 1442, 1468, 1473, 1495, 1497, 1502, 1554, 1623, 1664, 3038, 3043, 3057, 3060, 3104, 3117, 3121, 3127, 3133, 3150, 3167, 3167, 3182, 3184
Zero-point energy: 134.6 kcal/mol
Entropy at 298.15 K (vibrations below 60 cm^-1 counted as 60): 494.3 J/(mol K)
Rotational constants (GHz): 1.486, 0.367, 0.322